**Conformers, computed (isolated molecules, atoms numbered as in the SMILES, hydrogens last, from a machine-learned potential, ±0.4 kJ/mol)**

CNC(=O)NC(=O)O

conformer: shape | ΔE (kJ/mol)
- 1: C1-N2-C3-O4 -2°; N2-C3-N5-C6 -2°; C3-N5-C6-O7 0°; N5-C6-O8-H14 -180°; hydrogen bond N2-H···O7 1.94 Å | 0.0
- 2: C1-N2-C3-O4 -5°; N2-C3-N5-C6 179°; C3-N5-C6-O7 -179°; N5-C6-O8-H14 -1°; hydrogen bond O8-H···O4 1.67 Å | 10.0
- 3: C1-N2-C3-O4 -180°; N2-C3-N5-C6 -180°; C3-N5-C6-O7 179°; N5-C6-O8-H14 0°; hydrogen bond O8-H···O4 1.65 Å | 12.5
- 4: C1-N2-C3-O4 1°; N2-C3-N5-C6 0°; C3-N5-C6-O7 -179°; N5-C6-O8-H14 180° | 18.3
- 5: C1-N2-C3-O4 -2°; N2-C3-N5-C6 -3°; C3-N5-C6-O7 0°; N5-C6-O8-H14 -1°; hydrogen bond N2-H···O7 1.92 Å | 28.3

C#CN1CC[C@@H](Cc2ccccc2)C1

- 1: C5-C6-C7-C8 177°; C6-C7-C8-C9 78° | 0.0
- 2: C5-C6-C7-C8 -63°; C6-C7-C8-C9 -78° | 0.4
- 3: C5-C6-C7-C8 -63°; C6-C7-C8-C9 100° | 0.7
- 4: C5-C6-C7-C8 179°; C6-C7-C8-C9 75° | 0.8
- 5: C5-C6-C7-C8 -62°; C6-C7-C8-C9 105° | 1.7

C#C/C=C/C=C/C=C\C(C)(C)C

- 1: C3-C4-C5-C6 -180°; C5-C6-C7-C8 -180°; C7-C8-C9-C10 61° | 0.0
- 2: C3-C4-C5-C6 -180°; C5-C6-C7-C8 180°; C7-C8-C9-C10 0° | 1.5
- 3: C3-C4-C5-C6 26°; C5-C6-C7-C8 -179°; C7-C8-C9-C10 180° | 13.6
- 4: C3-C4-C5-C6 24°; C5-C6-C7-C8 -180°; C7-C8-C9-C10 0° | 15.2

C#C/C=C/C=C\C=C/C(C)(C)C

- 1: C3-C4-C5-C6 180°; C5-C6-C7-C8 180°; C7-C8-C9-C10 62° | 0.0
- 2: C3-C4-C5-C6 180°; C5-C6-C7-C8 -180°; C7-C8-C9-C10 0° | 2.0
- 3: C3-C4-C5-C6 -175°; C5-C6-C7-C8 70°; C7-C8-C9-C10 7° | 13.1

C#C/C=C/C=C\C=C\C(C)(C)C

- 1: C3-C4-C5-C6 -179°; C5-C6-C7-C8 179°; C7-C8-C9-C10 -121° | 0.0
- 2: C3-C4-C5-C6 -174°; C5-C6-C7-C8 42°; C7-C8-C9-C10 122° | 12.7
- 3: C3-C4-C5-C6 39°; C5-C6-C7-C8 -176°; C7-C8-C9-C10 119° | 14.4

C=C(C)[C@@H](CN)C[N+](=O)[O-]

- 1: C1-C2-C4-C5 -101°; C2-C4-C5-N6 64°; C4-C5-N6-H19 170°; C2-C4-C7-N8 172°; C4-C7-N8-O9 130° | 0.0
- 2: C1-C2-C4-C5 -94°; C2-C4-C5-N6 -171°; C4-C5-N6-H19 -171°; C2-C4-C7-N8 59°; C4-C7-N8-O9 -138° | 0.3
- 3: C1-C2-C4-C5 119°; C2-C4-C5-N6 -58°; C4-C5-N6-H19 55°; C2-C4-C7-N8 57°; C4-C7-N8-O9 -109° | 0.4
- 4: C1-C2-C4-C5 116°; C2-C4-C5-N6 -63°; C4-C5-N6-H19 176°; C2-C4-C7-N8 56°; C4-C7-N8-O9 69° | 1.1
- 5: C1-C2-C4-C5 112°; C2-C4-C5-N6 -62°; C4-C5-N6-H19 -178°; C2-C4-C7-N8 174°; C4-C7-N8-O9 112° | 3.5